Computed reaction thermochemistry (isolated molecules, 298.15 K, from a machine-learned potential, ±0.8 kcal/mol)

reaction	heat of reaction (kcal/mol)
C=C(COC=COC(C)=O)S(C)=O + bromine, BrBr -> CC(=O)OC=COCC(Br)(CBr)S(C)=O	-23.8
C=C(COC=COC(C)=O)S(C)=O + chlorine, ClCl -> C=C(COC=COC(=O)CCl)S(C)=O + hydrogen chloride, Cl	-21.1
C=C(COC=COC(C)=O)SC + bromine, BrBr -> CSC(Br)(CBr)COC=COC(C)=O	-25.2
C=C(COC=COC(C)=O)SC + bromine, BrBr -> C=C(COC(Br)C(Br)OC(C)=O)SC	-32.1